Bond dissociation enthalpy by substituent (computed, gas phase, 298.15 K, machine-learned potential, ±2 kJ/mol)

substituent: molecule | product | bond dissociation enthalpy (kJ/mol)
formyl: C#Cc1cccc(OCC=O)c1 | C#Cc1cc[c]c(OCC=O)c1 + [H] | 473.0
tert-butyl: C#Cc1cccc(OCC(C)(C)C)c1 | C#Cc1cc[c]c(OCC(C)(C)C)c1 + [H] | 473.4
hydroxy: C#Cc1cccc(OCO)c1 | C#Cc1cc[c]c(OCO)c1 + [H] | 474.0
isopropyl: C#Cc1cccc(OCC(C)C)c1 | C#Cc1cc[c]c(OCC(C)C)c1 + [H] | 473.3
methyl: C#Cc1cccc(OCC)c1 | C#Cc1cc[c]c(OCC)c1 + [H] | 473.1
nitro: C#Cc1cccc(OC[N+](=O)[O-])c1 | C#Cc1cc[c]c(OC[N+](=O)[O-])c1 + [H] | 472.8
cyano: C#Cc1cccc(OCC#N)c1 | C#Cc1cc[c]c(OCC#N)c1 + [H] | 472.6
dimethylamino: C#Cc1cccc(OCN(C)C)c1 | C#Cc1cc[c]c(OCN(C)C)c1 + [H] | 471.6

dimethylamino: CN(C)CNCC(C)(C)C | CN(C)C[NH] + [CH2]C(C)(C)C | 350.4
acetoxy: CC(=O)OCNCC(C)(C)C | CC(=O)OC[NH] + [CH2]C(C)(C)C | 367.9
phenyl: CC(C)(C)CNCc1ccccc1 | [CH2]C(C)(C)C + [NH]Cc1ccccc1 | 352.3
acetamido: CC(=O)NCNCC(C)(C)C | CC(=O)NC[NH] + [CH2]C(C)(C)C | 356.7
methoxycarbonyl: COC(=O)CNCC(C)(C)C | COC(=O)C[NH] + [CH2]C(C)(C)C | 350.2
acetyl: CC(=O)CNCC(C)(C)C | CC(=O)C[NH] + [CH2]C(C)(C)C | 348.5
formyl: CC(C)(C)CNCC=O | [CH2]C(C)(C)C + [NH]CC=O | 349.0
carboxy: CC(C)(C)CNCC(=O)O | [CH2]C(C)(C)C + [NH]CC(=O)O | 351.5